Computed electron affinities of radicals (isolated molecules, 298.15 K, ±2 kJ/mol)

{"radical": "[NH]CC1CCCCC1C1CC1", "anion": "[NH-]CC1CCCCC1C1CC1", "electron_affinity_kj_per_mol": 69.8}
{"radical": "[NH]CC1CCCCC1Cl", "anion": "[NH-]CC1CCCCC1Cl", "electron_affinity_kj_per_mol": 97.7}
{"radical": "[NH]CC1CCCCC1Cc1ccccc1", "anion": "[NH-]CC1CCCCC1Cc1ccccc1", "electron_affinity_kj_per_mol": 102.9}
{"radical": "[NH]CC1CCCCC1C(F)(F)F", "anion": "[NH-]CC1CCCCC1C(F)(F)F", "electron_affinity_kj_per_mol": 105.3}
{"radical": "NCC1CCCC[C]1C(=O)O", "anion": "NCC1CCCC[C-]1C(=O)O", "electron_affinity_kj_per_mol": 156.5}
{"radical": "NCC1CCCC[C]1C=O", "anion": "NCC1CCCC[C-]1C=O", "electron_affinity_kj_per_mol": 185.9}
{"radical": "NCC1CCCCC1C([O])=O", "anion": "NCC1CCCCC1C(=O)[O-]", "electron_affinity_kj_per_mol": 345.9}